Computed bond dissociation enthalpies (isolated molecules, 298.15 K, ±2 kJ/mol)

CSc1ccc2nc([N+](=O)[O-])[nH]c2c1:

{"bond": "C-H", "radicals_formed": "CSc1c[c]c2nc([N+](=O)[O-])[nH]c2c1 + [H]", "bond_dissociation_enthalpy_kj_per_mol": 481.5}
{"bond": "C-H", "radicals_formed": "CSc1[c]c2[nH]c([N+](=O)[O-])nc2cc1 + [H]", "bond_dissociation_enthalpy_kj_per_mol": 472.1}
{"bond": "C-H", "radicals_formed": "CSc1[c]cc2nc([N+](=O)[O-])[nH]c2c1 + [H]", "bond_dissociation_enthalpy_kj_per_mol": 469.0}
{"bond": "N-H", "radicals_formed": "CSc1ccc2c(c1)[N]C([N+](=O)[O-])=N2 + [H]", "bond_dissociation_enthalpy_kj_per_mol": 434.6}
{"bond": "C-H", "radicals_formed": "[CH2]Sc1ccc2nc([N+](=O)[O-])[nH]c2c1 + [H]", "bond_dissociation_enthalpy_kj_per_mol": 389.5}
{"bond": "C-S", "radicals_formed": "C[S] + O=[N+]([O-])c1nc2cc[c]cc2[nH]1", "bond_dissociation_enthalpy_kj_per_mol": 359.5}
{"bond": "C-N", "radicals_formed": "CSc1ccc2n[c][nH]c2c1 + O=[N+][O-]", "bond_dissociation_enthalpy_kj_per_mol": 300.0}
{"bond": "C-S", "radicals_formed": "[CH3] + O=[N+]([O-])c1nc2ccc([S])cc2[nH]1", "bond_dissociation_enthalpy_kj_per_mol": 278.4}

CSc1nc2ccc(C(C)(C)C)cc2[nH]1:

{"bond": "C-H", "radicals_formed": "CSc1nc2[c]cc(C(C)(C)C)cc2[nH]1 + [H]", "bond_dissociation_enthalpy_kj_per_mol": 477.6}
{"bond": "C-H", "radicals_formed": "CSc1nc2ccc(C(C)(C)C)[c]c2[nH]1 + [H]", "bond_dissociation_enthalpy_kj_per_mol": 469.7}
{"bond": "C-H", "radicals_formed": "CSc1nc2c[c]c(C(C)(C)C)cc2[nH]1 + [H]", "bond_dissociation_enthalpy_kj_per_mol": 467.2}
{"bond": "C-H", "radicals_formed": "[CH2]C(C)(C)c1ccc2nc(SC)[nH]c2c1 + [H]", "bond_dissociation_enthalpy_kj_per_mol": 427.6}
{"bond": "C-C", "radicals_formed": "CSc1nc2cc[c]cc2[nH]1 + C[C](C)C", "bond_dissociation_enthalpy_kj_per_mol": 412.2}
{"bond": "C-H", "radicals_formed": "[CH2]Sc1nc2ccc(C(C)(C)C)cc2[nH]1 + [H]", "bond_dissociation_enthalpy_kj_per_mol": 400.8}
{"bond": "C-S", "radicals_formed": "C[S] + CC(C)(C)c1ccc2n[c][nH]c2c1", "bond_dissociation_enthalpy_kj_per_mol": 385.2}
{"bond": "N-H", "radicals_formed": "CSC1=Nc2ccc(C(C)(C)C)cc2[N]1 + [H]", "bond_dissociation_enthalpy_kj_per_mol": 384.4}
{"bond": "C-C", "radicals_formed": "CSc1nc2ccc([C](C)C)cc2[nH]1 + [CH3]", "bond_dissociation_enthalpy_kj_per_mol": 316.4}
{"bond": "C-S", "radicals_formed": "[CH3] + CC(C)(C)c1ccc2nc([S])[nH]c2c1", "bond_dissociation_enthalpy_kj_per_mol": 278.3}

CSc1nc2ccc(C(C)=O)cc2[nH]1:

{"bond": "C-H", "radicals_formed": "CSc1nc2[c]cc(C(C)=O)cc2[nH]1 + [H]", "bond_dissociation_enthalpy_kj_per_mol": 480.0}
{"bond": "C-H", "radicals_formed": "CSc1nc2ccc(C(C)=O)[c]c2[nH]1 + [H]", "bond_dissociation_enthalpy_kj_per_mol": 474.0}
{"bond": "C-H", "radicals_formed": "CSc1nc2c[c]c(C(C)=O)cc2[nH]1 + [H]", "bond_dissociation_enthalpy_kj_per_mol": 469.4}
{"bond": "C-C", "radicals_formed": "CSc1nc2cc[c]cc2[nH]1 + C[C]=O", "bond_dissociation_enthalpy_kj_per_mol": 416.7}
{"bond": "C-H", "radicals_formed": "[CH2]C(=O)c1ccc2nc(SC)[nH]c2c1 + [H]", "bond_dissociation_enthalpy_kj_per_mol": 404.8}
{"bond": "C-H", "radicals_formed": "[CH2]Sc1nc2ccc(C(C)=O)cc2[nH]1 + [H]", "bond_dissociation_enthalpy_kj_per_mol": 402.3}
{"bond": "N-H", "radicals_formed": "CSC1=Nc2ccc(C(C)=O)cc2[N]1 + [H]", "bond_dissociation_enthalpy_kj_per_mol": 392.7}
{"bond": "C-S", "radicals_formed": "C[S] + CC(=O)c1ccc2n[c][nH]c2c1", "bond_dissociation_enthalpy_kj_per_mol": 387.8}
{"bond": "C-C", "radicals_formed": "CSc1nc2ccc([C]=O)cc2[nH]1 + [CH3]", "bond_dissociation_enthalpy_kj_per_mol": 355.1}
{"bond": "C-S", "radicals_formed": "[CH3] + CC(=O)c1ccc2nc([S])[nH]c2c1", "bond_dissociation_enthalpy_kj_per_mol": 288.9}

CSc1nc2ccc(C(C)C)cc2[nH]1:

{"bond": "C-H", "radicals_formed": "CSc1nc2[c]cc(C(C)C)cc2[nH]1 + [H]", "bond_dissociation_enthalpy_kj_per_mol": 477.9}
{"bond": "C-H", "radicals_formed": "CSc1nc2ccc(C(C)C)[c]c2[nH]1 + [H]", "bond_dissociation_enthalpy_kj_per_mol": 473.0}
{"bond": "C-H", "radicals_formed": "CSc1nc2c[c]c(C(C)C)cc2[nH]1 + [H]", "bond_dissociation_enthalpy_kj_per_mol": 470.1}
{"bond": "C-H", "radicals_formed": "[CH2]C(C)c1ccc2nc(SC)[nH]c2c1 + [H]", "bond_dissociation_enthalpy_kj_per_mol": 424.6}
{"bond": "C-C", "radicals_formed": "CSc1nc2cc[c]cc2[nH]1 + C[CH]C", "bond_dissociation_enthalpy_kj_per_mol": 422.1}
{"bond": "C-H", "radicals_formed": "[CH2]Sc1nc2ccc(C(C)C)cc2[nH]1 + [H]", "bond_dissociation_enthalpy_kj_per_mol": 400.9}
{"bond": "C-S", "radicals_formed": "C[S] + CC(C)c1ccc2n[c][nH]c2c1", "bond_dissociation_enthalpy_kj_per_mol": 385.3}
{"bond": "N-H", "radicals_formed": "CSC1=Nc2ccc(C(C)C)cc2[N]1 + [H]", "bond_dissociation_enthalpy_kj_per_mol": 385.2}
{"bond": "C-H", "radicals_formed": "CSc1nc2ccc([C](C)C)cc2[nH]1 + [H]", "bond_dissociation_enthalpy_kj_per_mol": 362.0}
{"bond": "C-C", "radicals_formed": "C[CH]c1ccc2nc(SC)[nH]c2c1 + [CH3]", "bond_dissociation_enthalpy_kj_per_mol": 317.4}
{"bond": "C-S", "radicals_formed": "[CH3] + CC(C)c1ccc2nc([S])[nH]c2c1", "bond_dissociation_enthalpy_kj_per_mol": 278.5}

CSc1nc2ccc(C(F)(F)F)cc2[nH]1:

{"bond": "C-F", "radicals_formed": "CSc1nc2ccc([C](F)F)cc2[nH]1 + [F]", "bond_dissociation_enthalpy_kj_per_mol": 501.4}
{"bond": "C-H", "radicals_formed": "CSc1nc2[c]cc(C(F)(F)F)cc2[nH]1 + [H]", "bond_dissociation_enthalpy_kj_per_mol": 481.6}
{"bond": "C-H", "radicals_formed": "CSc1nc2ccc(C(F)(F)F)[c]c2[nH]1 + [H]", "bond_dissociation_enthalpy_kj_per_mol": 481.4}
{"bond": "C-H", "radicals_formed": "CSc1nc2c[c]c(C(F)(F)F)cc2[nH]1 + [H]", "bond_dissociation_enthalpy_kj_per_mol": 478.8}
{"bond": "C-C", "radicals_formed": "CSc1nc2cc[c]cc2[nH]1 + F[C](F)F", "bond_dissociation_enthalpy_kj_per_mol": 467.3}
{"bond": "C-H", "radicals_formed": "[CH2]Sc1nc2ccc(C(F)(F)F)cc2[nH]1 + [H]", "bond_dissociation_enthalpy_kj_per_mol": 402.6}
{"bond": "N-H", "radicals_formed": "CSC1=Nc2ccc(C(F)(F)F)cc2[N]1 + [H]", "bond_dissociation_enthalpy_kj_per_mol": 395.2}
{"bond": "C-S", "radicals_formed": "C[S] + FC(F)(F)c1ccc2n[c][nH]c2c1", "bond_dissociation_enthalpy_kj_per_mol": 388.3}
{"bond": "C-S", "radicals_formed": "[CH3] + FC(F)(F)c1ccc2nc([S])[nH]c2c1", "bond_dissociation_enthalpy_kj_per_mol": 290.0}

CSc1nc2ccc(C(N)=O)cc2[nH]1:

{"bond": "C-H", "radicals_formed": "CSc1nc2[c]cc(C(N)=O)cc2[nH]1 + [H]", "bond_dissociation_enthalpy_kj_per_mol": 480.0}
{"bond": "C-H", "radicals_formed": "CSc1nc2ccc(C(N)=O)[c]c2[nH]1 + [H]", "bond_dissociation_enthalpy_kj_per_mol": 471.6}
{"bond": "C-H", "radicals_formed": "CSc1nc2c[c]c(C(N)=O)cc2[nH]1 + [H]", "bond_dissociation_enthalpy_kj_per_mol": 464.7}
{"bond": "N-H", "radicals_formed": "CSc1nc2ccc(C([NH])=O)cc2[nH]1 + [H]", "bond_dissociation_enthalpy_kj_per_mol": 461.0}
{"bond": "C-C", "radicals_formed": "CSc1nc2cc[c]cc2[nH]1 + N[C]=O", "bond_dissociation_enthalpy_kj_per_mol": 427.1}
{"bond": "C-N", "radicals_formed": "CSc1nc2ccc([C]=O)cc2[nH]1 + [NH2]", "bond_dissociation_enthalpy_kj_per_mol": 408.8}
{"bond": "C-H", "radicals_formed": "[CH2]Sc1nc2ccc(C(N)=O)cc2[nH]1 + [H]", "bond_dissociation_enthalpy_kj_per_mol": 402.1}
{"bond": "N-H", "radicals_formed": "CSC1=Nc2ccc(C(N)=O)cc2[N]1 + [H]", "bond_dissociation_enthalpy_kj_per_mol": 393.3}
{"bond": "C-S", "radicals_formed": "C[S] + NC(=O)c1ccc2n[c][nH]c2c1", "bond_dissociation_enthalpy_kj_per_mol": 387.4}
{"bond": "C-S", "radicals_formed": "[CH3] + NC(=O)c1ccc2nc([S])[nH]c2c1", "bond_dissociation_enthalpy_kj_per_mol": 288.0}

CSc1nc2ccc(C=O)cc2[nH]1:

{"bond": "C-H", "radicals_formed": "CSc1nc2[c]cc(C=O)cc2[nH]1 + [H]", "bond_dissociation_enthalpy_kj_per_mol": 480.8}
{"bond": "C-H", "radicals_formed": "CSc1nc2ccc(C=O)[c]c2[nH]1 + [H]", "bond_dissociation_enthalpy_kj_per_mol": 480.3}
{"bond": "C-H", "radicals_formed": "CSc1nc2c[c]c(C=O)cc2[nH]1 + [H]", "bond_dissociation_enthalpy_kj_per_mol": 476.1}
{"bond": "C-C", "radicals_formed": "CSc1nc2cc[c]cc2[nH]1 + [CH]=O", "bond_dissociation_enthalpy_kj_per_mol": 422.9}
{"bond": "C-H", "radicals_formed": "[CH2]Sc1nc2ccc(C=O)cc2[nH]1 + [H]", "bond_dissociation_enthalpy_kj_per_mol": 402.6}
{"bond": "N-H", "radicals_formed": "CSC1=Nc2ccc(C=O)cc2[N]1 + [H]", "bond_dissociation_enthalpy_kj_per_mol": 394.3}
{"bond": "C-S", "radicals_formed": "C[S] + O=Cc1ccc2n[c][nH]c2c1", "bond_dissociation_enthalpy_kj_per_mol": 388.6}
{"bond": "C-H", "radicals_formed": "CSc1nc2ccc([C]=O)cc2[nH]1 + [H]", "bond_dissociation_enthalpy_kj_per_mol": 381.3}
{"bond": "C-S", "radicals_formed": "[CH3] + O=Cc1ccc2nc([S])[nH]c2c1", "bond_dissociation_enthalpy_kj_per_mol": 290.7}

CSc1nc2ccc(CO)cc2[nH]1:

{"bond": "C-H", "radicals_formed": "CSc1nc2[c]cc(CO)cc2[nH]1 + [H]", "bond_dissociation_enthalpy_kj_per_mol": 479.0}
{"bond": "C-H", "radicals_formed": "CSc1nc2ccc(CO)[c]c2[nH]1 + [H]", "bond_dissociation_enthalpy_kj_per_mol": 476.0}
{"bond": "C-H", "radicals_formed": "CSc1nc2c[c]c(CO)cc2[nH]1 + [H]", "bond_dissociation_enthalpy_kj_per_mol": 473.2}
{"bond": "O-H", "radicals_formed": "CSc1nc2ccc(C[O])cc2[nH]1 + [H]", "bond_dissociation_enthalpy_kj_per_mol": 437.9}
{"bond": "C-C", "radicals_formed": "CSc1nc2cc[c]cc2[nH]1 + [CH2]O", "bond_dissociation_enthalpy_kj_per_mol": 417.2}
{"bond": "C-H", "radicals_formed": "[CH2]Sc1nc2ccc(CO)cc2[nH]1 + [H]", "bond_dissociation_enthalpy_kj_per_mol": 401.4}
{"bond": "N-H", "radicals_formed": "CSC1=Nc2ccc(CO)cc2[N]1 + [H]", "bond_dissociation_enthalpy_kj_per_mol": 387.0}
{"bond": "C-S", "radicals_formed": "C[S] + OCc1ccc2n[c][nH]c2c1", "bond_dissociation_enthalpy_kj_per_mol": 385.9}
{"bond": "C-H", "radicals_formed": "CSc1nc2ccc([CH]O)cc2[nH]1 + [H]", "bond_dissociation_enthalpy_kj_per_mol": 350.0}
{"bond": "C-O", "radicals_formed": "[CH2]c1ccc2nc(SC)[nH]c2c1 + [OH]", "bond_dissociation_enthalpy_kj_per_mol": 339.3}
{"bond": "C-S", "radicals_formed": "[CH3] + OCc1ccc2nc([S])[nH]c2c1", "bond_dissociation_enthalpy_kj_per_mol": 281.4}